Calculated bond lengths and angles (isolated molecules, atoms numbered as in the SMILES, hydrogens last)

C1CC[C@@H]2S[C@H]3CCO[C@@H]3C[C@H]2C1

{"bond": "C1-C2", "length_angstrom": 1.536}
{"bond": "C2-C3", "length_angstrom": 1.522}
{"bond": "C3-C4", "length_angstrom": 1.538}
{"bond": "C4-S5", "length_angstrom": 1.830}
{"bond": "S5-C6", "length_angstrom": 1.808}
{"bond": "C6-C7", "length_angstrom": 1.525}
{"bond": "C7-C8", "length_angstrom": 1.545}
{"bond": "C8-O9", "length_angstrom": 1.433}
{"bond": "O9-C10", "length_angstrom": 1.418}
{"bond": "C10-C11", "length_angstrom": 1.519}
{"bond": "C11-C12", "length_angstrom": 1.531}
{"bond": "C12-C13", "length_angstrom": 1.523}
{"bond": "C13-C1", "length_angstrom": 1.538}
{"bond": "C12-C4", "length_angstrom": 1.535}
{"bond": "C10-C6", "length_angstrom": 1.520}

{"angle": "C2-C1-C13", "value_degrees": 111.7}
{"angle": "C1-C2-C3", "value_degrees": 110.5}
{"angle": "C2-C3-C4", "value_degrees": 110.9}
{"angle": "C3-C4-S5", "value_degrees": 109.3}
{"angle": "C3-C4-C12", "value_degrees": 112.3}
{"angle": "S5-C4-C12", "value_degrees": 110.2}
{"angle": "C4-S5-C6", "value_degrees": 98.2}
{"angle": "S5-C6-C7", "value_degrees": 115.7}
{"angle": "S5-C6-C10", "value_degrees": 111.2}
{"angle": "C7-C6-C10", "value_degrees": 101.0}
{"angle": "C6-C7-C8", "value_degrees": 102.2}
{"angle": "C7-C8-O9", "value_degrees": 107.1}
{"angle": "C8-O9-C10", "value_degrees": 107.1}
{"angle": "O9-C10-C11", "value_degrees": 111.7}

C1CC[C@@H]2S[C@@H]3NCC[C@@H]3C[C@@H]2C1

{"bond": "C1-C2", "length_angstrom": 1.523}
{"bond": "C2-C3", "length_angstrom": 1.522}
{"bond": "C3-C4", "length_angstrom": 1.526}
{"bond": "C4-S5", "length_angstrom": 1.822}
{"bond": "S5-C6", "length_angstrom": 1.821}
{"bond": "C6-N7", "length_angstrom": 1.452}
{"bond": "N7-C8", "length_angstrom": 1.461}
{"bond": "C8-C9", "length_angstrom": 1.524}
{"bond": "C9-C10", "length_angstrom": 1.545}
{"bond": "C10-C11", "length_angstrom": 1.522}
{"bond": "C11-C12", "length_angstrom": 1.537}
{"bond": "C12-C13", "length_angstrom": 1.529}
{"bond": "C13-C1", "length_angstrom": 1.522}
{"bond": "C12-C4", "length_angstrom": 1.535}
{"bond": "C10-C6", "length_angstrom": 1.553}

{"angle": "C2-C1-C13", "value_degrees": 109.9}
{"angle": "C1-C2-C3", "value_degrees": 109.9}
{"angle": "C2-C3-C4", "value_degrees": 113.1}
{"angle": "C3-C4-S5", "value_degrees": 112.3}
{"angle": "C3-C4-C12", "value_degrees": 113.2}
{"angle": "S5-C4-C12", "value_degrees": 109.2}
{"angle": "C4-S5-C6", "value_degrees": 93.3}
{"angle": "S5-C6-N7", "value_degrees": 111.3}
{"angle": "S5-C6-C10", "value_degrees": 114.2}
{"angle": "N7-C6-C10", "value_degrees": 104.1}
{"angle": "C6-N7-C8", "value_degrees": 104.4}
{"angle": "N7-C8-C9", "value_degrees": 101.6}
{"angle": "C8-C9-C10", "value_degrees": 104.5}
{"angle": "C9-C10-C11", "value_degrees": 112.1}

C1CC[C@@H]2S[C@@H]3NCC[C@@H]3C[C@H]2C1

{"bond": "C1-C2", "length_angstrom": 1.524}
{"bond": "C2-C3", "length_angstrom": 1.525}
{"bond": "C3-C4", "length_angstrom": 1.525}
{"bond": "C4-S5", "length_angstrom": 1.814}
{"bond": "S5-C6", "length_angstrom": 1.839}
{"bond": "C6-N7", "length_angstrom": 1.442}
{"bond": "N7-C8", "length_angstrom": 1.475}
{"bond": "C8-C9", "length_angstrom": 1.541}
{"bond": "C9-C10", "length_angstrom": 1.536}
{"bond": "C10-C11", "length_angstrom": 1.523}
{"bond": "C11-C12", "length_angstrom": 1.525}
{"bond": "C12-C13", "length_angstrom": 1.530}
{"bond": "C13-C1", "length_angstrom": 1.523}
{"bond": "C12-C4", "length_angstrom": 1.526}
{"bond": "C10-C6", "length_angstrom": 1.524}

{"angle": "C2-C1-C13", "value_degrees": 110.7}
{"angle": "C1-C2-C3", "value_degrees": 110.8}
{"angle": "C2-C3-C4", "value_degrees": 111.1}
{"angle": "C3-C4-S5", "value_degrees": 107.9}
{"angle": "C3-C4-C12", "value_degrees": 111.8}
{"angle": "S5-C4-C12", "value_degrees": 111.3}
{"angle": "C4-S5-C6", "value_degrees": 100.3}
{"angle": "S5-C6-N7", "value_degrees": 110.8}
{"angle": "S5-C6-C10", "value_degrees": 111.9}
{"angle": "N7-C6-C10", "value_degrees": 101.8}
{"angle": "C6-N7-C8", "value_degrees": 107.4}
{"angle": "N7-C8-C9", "value_degrees": 104.5}
{"angle": "C8-C9-C10", "value_degrees": 104.7}
{"angle": "C9-C10-C11", "value_degrees": 116.5}

C1CC[C@@H]2S[C@@H]3NCC[C@H]3C[C@@H]2C1

{"bond": "C1-C2", "length_angstrom": 1.525}
{"bond": "C2-C3", "length_angstrom": 1.525}
{"bond": "C3-C4", "length_angstrom": 1.528}
{"bond": "C4-S5", "length_angstrom": 1.829}
{"bond": "S5-C6", "length_angstrom": 1.799}
{"bond": "C6-N7", "length_angstrom": 1.457}
{"bond": "N7-C8", "length_angstrom": 1.485}
{"bond": "C8-C9", "length_angstrom": 1.551}
{"bond": "C9-C10", "length_angstrom": 1.526}
{"bond": "C10-C11", "length_angstrom": 1.516}
{"bond": "C11-C12", "length_angstrom": 1.534}
{"bond": "C12-C13", "length_angstrom": 1.528}
{"bond": "C13-C1", "length_angstrom": 1.526}
{"bond": "C12-C4", "length_angstrom": 1.536}
{"bond": "C10-C6", "length_angstrom": 1.523}

{"angle": "C2-C1-C13", "value_degrees": 111.0}
{"angle": "C1-C2-C3", "value_degrees": 110.8}
{"angle": "C2-C3-C4", "value_degrees": 112.4}
{"angle": "C3-C4-S5", "value_degrees": 108.5}
{"angle": "C3-C4-C12", "value_degrees": 110.9}
{"angle": "S5-C4-C12", "value_degrees": 114.0}
{"angle": "C4-S5-C6", "value_degrees": 95.5}
{"angle": "S5-C6-N7", "value_degrees": 112.9}
{"angle": "S5-C6-C10", "value_degrees": 112.7}
{"angle": "N7-C6-C10", "value_degrees": 105.7}
{"angle": "C6-N7-C8", "value_degrees": 104.3}
{"angle": "N7-C8-C9", "value_degrees": 107.5}
{"angle": "C8-C9-C10", "value_degrees": 103.3}
{"angle": "C9-C10-C11", "value_degrees": 118.0}

C1CC[C@@H]2S[C@@H]3NCC[C@H]3C[C@H]2C1

{"bond": "C1-C2", "length_angstrom": 1.523}
{"bond": "C2-C3", "length_angstrom": 1.524}
{"bond": "C3-C4", "length_angstrom": 1.525}
{"bond": "C4-S5", "length_angstrom": 1.820}
{"bond": "S5-C6", "length_angstrom": 1.807}
{"bond": "C6-N7", "length_angstrom": 1.449}
{"bond": "N7-C8", "length_angstrom": 1.483}
{"bond": "C8-C9", "length_angstrom": 1.537}
{"bond": "C9-C10", "length_angstrom": 1.525}
{"bond": "C10-C11", "length_angstrom": 1.514}
{"bond": "C11-C12", "length_angstrom": 1.531}
{"bond": "C12-C13", "length_angstrom": 1.529}
{"bond": "C13-C1", "length_angstrom": 1.523}
{"bond": "C12-C4", "length_angstrom": 1.533}
{"bond": "C10-C6", "length_angstrom": 1.517}

{"angle": "C2-C1-C13", "value_degrees": 110.6}
{"angle": "C1-C2-C3", "value_degrees": 110.8}
{"angle": "C2-C3-C4", "value_degrees": 111.3}
{"angle": "C3-C4-S5", "value_degrees": 107.7}
{"angle": "C3-C4-C12", "value_degrees": 111.5}
{"angle": "S5-C4-C12", "value_degrees": 112.8}
{"angle": "C4-S5-C6", "value_degrees": 95.2}
{"angle": "S5-C6-N7", "value_degrees": 113.0}
{"angle": "S5-C6-C10", "value_degrees": 111.6}
{"angle": "N7-C6-C10", "value_degrees": 103.4}
{"angle": "C6-N7-C8", "value_degrees": 107.5}
{"angle": "N7-C8-C9", "value_degrees": 105.5}
{"angle": "C8-C9-C10", "value_degrees": 102.6}
{"angle": "C9-C10-C11", "value_degrees": 118.3}

C1CC[C@@H]2S[C@@H]3NCC[C@@H]3NC[C@H]2C1

{"bond": "C1-C2", "length_angstrom": 1.521}
{"bond": "C2-C3", "length_angstrom": 1.534}
{"bond": "C3-C4", "length_angstrom": 1.540}
{"bond": "C4-S5", "length_angstrom": 1.813}
{"bond": "S5-C6", "length_angstrom": 1.831}
{"bond": "C6-N7", "length_angstrom": 1.442}
{"bond": "N7-C8", "length_angstrom": 1.467}
{"bond": "C8-C9", "length_angstrom": 1.535}
{"bond": "C9-C10", "length_angstrom": 1.540}
{"bond": "C10-N11", "length_angstrom": 1.450}
{"bond": "N11-C12", "length_angstrom": 1.458}
{"bond": "C12-C13", "length_angstrom": 1.528}
{"bond": "C13-C14", "length_angstrom": 1.542}
{"bond": "C14-C1", "length_angstrom": 1.533}
{"bond": "C13-C4", "length_angstrom": 1.527}
{"bond": "C10-C6", "length_angstrom": 1.536}

{"angle": "C2-C1-C14", "value_degrees": 109.9}
{"angle": "C1-C2-C3", "value_degrees": 110.2}
{"angle": "C2-C3-C4", "value_degrees": 112.6}
{"angle": "C3-C4-S5", "value_degrees": 105.9}
{"angle": "C3-C4-C13", "value_degrees": 110.5}
{"angle": "S5-C4-C13", "value_degrees": 116.1}
{"angle": "C4-S5-C6", "value_degrees": 100.3}
{"angle": "S5-C6-N7", "value_degrees": 112.2}
{"angle": "S5-C6-C10", "value_degrees": 113.6}
{"angle": "N7-C6-C10", "value_degrees": 101.7}
{"angle": "C6-N7-C8", "value_degrees": 106.3}
{"angle": "N7-C8-C9", "value_degrees": 103.0}
{"angle": "C8-C9-C10", "value_degrees": 105.2}
{"angle": "C9-C10-N11", "value_degrees": 111.9}